**Proton affinities of COc1cccc(OCC(C)(C)C)c1 (computed, isolated molecules, 298.15 K, machine-learned potential, ±0.6 kcal/mol)**

ion formed: atom, proton affinity (kcal/mol)
- COc1cccc([OH+]CC(C)(C)C)c1: O, 196.5
- C[OH+]c1cccc(OCC(C)(C)C)c1: O, 190.8